Effects of one substituent (calculated, gas phase, 298.15 K, ±2 kJ/mol)

**Bond dissociation enthalpy**

substituent,molecule,product,bond dissociation enthalpy (kJ/mol)
bromo,FC(F)(F)CCCBr,[CH2]C(F)(F)F + [CH2]CBr,379
methylsulfonyl,CS(=O)(=O)CCCC(F)(F)F,[CH2]CS(C)(=O)=O + [CH2]C(F)(F)F,382
mercapto,FC(F)(F)CCCS,[CH2]C(F)(F)F + [CH2]CS,385
methylthio,CSCCCC(F)(F)F,[CH2]CSC + [CH2]C(F)(F)F,386
chloro,FC(F)(F)CCCCl,[CH2]C(F)(F)F + [CH2]CCl,387
tert-butyl,CC(C)(C)CCCC(F)(F)F,[CH2]CC(C)(C)C + [CH2]C(F)(F)F,387
formyl,O=CCCCC(F)(F)F,[CH2]CC=O + [CH2]C(F)(F)F,388
H,CCCC(F)(F)F,[CH2]C + [CH2]C(F)(F)F,388
fluoromethyl,FCCCCC(F)(F)F,[CH2]CCF + [CH2]C(F)(F)F,389
trifluoromethyl,FC(F)(F)CCCC(F)(F)F,[CH2]C(F)(F)F + [CH2]CC(F)(F)F,389
aminomethyl,NCCCCC(F)(F)F,[CH2]CCN + [CH2]C(F)(F)F,389
isopropyl,CC(C)CCCC(F)(F)F,[CH2]CC(C)C + [CH2]C(F)(F)F,389
carboxy,O=C(O)CCCC(F)(F)F,[CH2]CC(=O)O + [CH2]C(F)(F)F,389
ethyl,CCCCCC(F)(F)F,[CH2]CCC + [CH2]C(F)(F)F,390
methyl,CCCCC(F)(F)F,[CH2]CC + [CH2]C(F)(F)F,390
acetyl,CC(=O)CCCC(F)(F)F,[CH2]CC(C)=O + [CH2]C(F)(F)F,390
allyl,C=CCCCCC(F)(F)F,[CH2]CCC=C + [CH2]C(F)(F)F,390
hydroxymethyl,OCCCCC(F)(F)F,[CH2]CCO + [CH2]C(F)(F)F,390
cyclopropyl,FC(F)(F)CCCC1CC1,[CH2]C(F)(F)F + [CH2]CC1CC1,390
nitro,O=[N+]([O-])CCCC(F)(F)F,[CH2]C[N+](=O)[O-] + [CH2]C(F)(F)F,390
benzyl,FC(F)(F)CCCCc1ccccc1,[CH2]C(F)(F)F + [CH2]CCc1ccccc1,390
2-oxopropyl,CC(=O)CCCCC(F)(F)F,[CH2]CCC(C)=O + [CH2]C(F)(F)F,390
methoxycarbonyl,COC(=O)CCCC(F)(F)F,[CH2]CC(=O)OC + [CH2]C(F)(F)F,390
methoxymethyl,COCCCCC(F)(F)F,[CH2]CCOC + [CH2]C(F)(F)F,390
cyano,N#CCCCC(F)(F)F,[CH2]CC#N + [CH2]C(F)(F)F,391
vinyl,C=CCCCC(F)(F)F,[CH2]CC=C + [CH2]C(F)(F)F,391
dimethylamino,CN(C)CCCC(F)(F)F,[CH2]CN(C)C + [CH2]C(F)(F)F,391
carbamoyl,NC(=O)CCCC(F)(F)F,[CH2]CC(N)=O + [CH2]C(F)(F)F,391
hydroxy,OCCCC(F)(F)F,[CH2]CO + [CH2]C(F)(F)F,392
phenyl,FC(F)(F)CCCc1ccccc1,[CH2]C(F)(F)F + [CH2]Cc1ccccc1,393
fluoro,FCCCC(F)(F)F,[CH2]CF + [CH2]C(F)(F)F,393
amino,NCCCC(F)(F)F,[CH2]CN + [CH2]C(F)(F)F,393
4-methoxyphenyl,COc1ccc(CCCC(F)(F)F)cc1,[CH2]Cc1ccc(OC)cc1 + [CH2]C(F)(F)F,393
4-methylphenyl,Cc1ccc(CCCC(F)(F)F)cc1,[CH2]Cc1ccc(C)cc1 + [CH2]C(F)(F)F,393
ethynyl,C#CCCCC(F)(F)F,C#CC[CH2] + [CH2]C(F)(F)F,393
4-aminophenyl,Nc1ccc(CCCC(F)(F)F)cc1,[CH2]Cc1ccc(N)cc1 + [CH2]C(F)(F)F,393
acetoxy,CC(=O)OCCCC(F)(F)F,[CH2]COC(C)=O + [CH2]C(F)(F)F,393
acetamido,CC(=O)NCCCC(F)(F)F,[CH2]CNC(C)=O + [CH2]C(F)(F)F,394
methoxy,COCCCC(F)(F)F,[CH2]COC + [CH2]C(F)(F)F,395

substituent,molecule,product,bond dissociation enthalpy (kJ/mol)
allyl,C=CCc1ccc(O)[nH]1,C=CCc1[c]cc(O)[nH]1 + [H],499
H,Oc1ccc[nH]1,Oc1c[c]c[nH]1 + [H],499
amino,Nc1ccc(O)[nH]1,Nc1[c]cc(O)[nH]1 + [H],499
vinyl,C=Cc1ccc(O)[nH]1,C=Cc1[c]cc(O)[nH]1 + [H],499
formyl,O=Cc1ccc(O)[nH]1,O=Cc1[c]cc(O)[nH]1 + [H],500
difluoromethyl,Oc1ccc(C(F)F)[nH]1,Oc1c[c]c(C(F)F)[nH]1 + [H],501
methoxycarbonyl,COC(=O)c1ccc(O)[nH]1,COC(=O)c1[c]cc(O)[nH]1 + [H],502
trifluoromethyl,Oc1ccc(C(F)(F)F)[nH]1,Oc1c[c]c(C(F)(F)F)[nH]1 + [H],503
nitro,O=[N+]([O-])c1ccc(O)[nH]1,O=[N+]([O-])c1[c]cc(O)[nH]1 + [H],509

**Proton affinity**

substituent,molecule,product,proton affinity (kJ/mol)
trifluoromethyl,CCC(=C=O)C(F)(F)F,CCC(=C=[OH+])C(F)(F)F,639
chloro,CCC(Cl)=C=O,CCC(Cl)=C=[OH+],673
carbamoyl,CCC(=C=O)C(N)=O,CCC(=C=[OH+])C(N)=O,676
4-pyridyl,CCC(=C=O)c1ccncc1,CCC(=C=[OH+])c1ccncc1,689
H,CCC=C=O,CCC=C=[OH+],693
hydroxy,CCC(O)=C=O,CCC(O)=C=[OH+],717
2-thienyl,CCC(=C=O)c1cccs1,CCC(=C=[OH+])c1cccs1,718